**Conformers, computed (isolated molecules, atoms numbered as in the SMILES, hydrogens last, machine-learned potential, ±0.1 kcal/mol)**

CS/C=C\OS(=O)(=O)O:

{"conformer": "1", "shape": "C1-S2-C3-C4 116°; C3-C4-O5-S6 -63°; C4-O5-S6-O7 -12°; O5-S6-O9-H15 -62°", "relative_energy_kcal_per_mol": 0.00}
{"conformer": "2", "shape": "C1-S2-C3-C4 157°; C3-C4-O5-S6 -105°; C4-O5-S6-O7 176°; O5-S6-O9-H15 45°", "relative_energy_kcal_per_mol": 0.14}
{"conformer": "3", "shape": "C1-S2-C3-C4 -175°; C3-C4-O5-S6 135°; C4-O5-S6-O7 175°; O5-S6-O9-H15 -76°", "relative_energy_kcal_per_mol": 0.42}

15
CS/C=C\OS(=O)(=O)O conformer 1, 0.00 kcal/mol
C 1.9290 0.9077 0.8110
S 0.2555 0.6934 1.4622
C -0.6510 1.3644 0.1175
C -1.5066 0.7075 -0.6621
O -1.8400 -0.6297 -0.5668
S -0.7508 -1.7832 -0.7951
O 0.4115 -1.1859 -1.3456
O -1.4310 -2.8364 -1.4304
O -0.4822 -2.2414 0.6661
H 2.0438 0.3263 -0.0988
H 2.6106 0.5496 1.5786
H 2.1175 1.9618 0.6263
H -0.5210 2.4211 -0.0759
H -2.0703 1.2093 -1.4345
H -0.1151 -1.4646 1.1474

15
CS/C=C\OS(=O)(=O)O conformer 2, 0.14 kcal/mol
C 1.2868 -1.3076 2.0749
S 0.3551 -1.4242 0.5356
C -0.8460 -0.1908 0.8413
C -1.4962 0.4300 -0.1380
O -1.2342 0.0640 -1.4588
S -0.3504 1.0708 -2.3196
O -0.1769 0.4134 -3.5539
O -0.8676 2.3800 -2.2218
O 0.9838 1.0801 -1.4944
H 0.6398 -1.5170 2.9228
H 1.7476 -0.3297 2.1786
H 2.0605 -2.0689 2.0236
H -1.0810 0.0434 1.8701
H -2.2529 1.1862 -0.0043
H 1.2314 0.1703 -1.2561

15
CS/C=C\OS(=O)(=O)O conformer 3, 0.42 kcal/mol
C 1.9346 1.5407 -1.9456
S 0.3172 1.0953 -1.2874
C 0.7883 0.6569 0.3317
C -0.0492 0.1412 1.2255
O -1.3921 -0.0140 0.8675
S -2.0824 -1.3860 1.2402
O -3.4363 -1.2180 0.8825
O -1.6614 -1.7938 2.5229
O -1.3916 -2.3805 0.2353
H 2.6093 0.6893 -1.9316
H 1.7715 1.8491 -2.9747
H 2.3592 2.3726 -1.3900
H 1.8116 0.8380 0.6280
H 0.1993 -0.1366 2.2367
H -1.7779 -2.2543 -0.6413

CC(=O)CCC(=O)OC(=O)C[SiH3]:

{"conformer": "1", "shape": "C1-C2-C4-C5 -177°; C2-C4-C5-C6 -61°; C4-C5-C6-O7 -34°; C5-C6-O8-C9 -165°; C6-O8-C9-O10 -138°", "relative_energy_kcal_per_mol": 0.00}
{"conformer": "2", "shape": "C1-C2-C4-C5 152°; C2-C4-C5-C6 -69°; C4-C5-C6-O7 8°; C5-C6-O8-C9 -19°; C6-O8-C9-O10 -9°", "relative_energy_kcal_per_mol": 1.29}
{"conformer": "3", "shape": "C1-C2-C4-C5 -174°; C2-C4-C5-C6 65°; C4-C5-C6-O7 27°; C5-C6-O8-C9 -37°; C6-O8-C9-O10 -13°", "relative_energy_kcal_per_mol": 1.39}
{"conformer": "4", "shape": "C1-C2-C4-C5 163°; C2-C4-C5-C6 -67°; C4-C5-C6-O7 -7°; C5-C6-O8-C9 171°; C6-O8-C9-O10 141°", "relative_energy_kcal_per_mol": 1.79}

NC(=O)c1ncncc1C(=O)NC(=O)N[C@H]1CC[C@H]2NCSC[C@@H]21:

{"conformer": "1", "shape": "H25-N1-C2-O3 5°; N1-C2-C4-N5 21°; C8-C9-C10-O11 -22°; C9-C10-N12-C13 -179°; C10-N12-C13-O14 -178°; C18 on C19 equatorial; C16 on C24 equatorial; hydrogen bond N12-H···O3 1.71 Å; hydrogen bond N15-H···O11 1.87 Å", "relative_energy_kcal_per_mol": 0.00}
{"conformer": "2", "shape": "H25-N1-C2-O3 5°; N1-C2-C4-N5 9°; C8-C9-C10-O11 57°; C9-C10-N12-C13 -11°; C10-N12-C13-O14 29°; C18 on C19 equatorial; C16 on C24 equatorial", "relative_energy_kcal_per_mol": 4.53}
{"conformer": "3", "shape": "H25-N1-C2-O3 178°; N1-C2-C4-N5 4°; C8-C9-C10-O11 60°; C9-C10-N12-C13 -13°; C10-N12-C13-O14 36°; C18 on C19 equatorial; C16 on C24 equatorial", "relative_energy_kcal_per_mol": 4.86}
{"conformer": "4", "shape": "H25-N1-C2-O3 5°; N1-C2-C4-N5 21°; C8-C9-C10-O11 -24°; C9-C10-N12-C13 179°; C10-N12-C13-O14 17°; C18 on C19 equatorial; C16 on C24 equatorial; hydrogen bond N12-H···O3 1.69 Å", "relative_energy_kcal_per_mol": 7.55}
{"conformer": "5", "shape": "H25-N1-C2-O3 -169°; N1-C2-C4-N5 -21°; C8-C9-C10-O11 24°; C9-C10-N12-C13 -177°; C10-N12-C13-O14 -18°; C18 on C19 equatorial; C16 on C24 equatorial; hydrogen bond N12-H···O3 1.69 Å", "relative_energy_kcal_per_mol": 7.81}

NC(=O)c1ncncc1C(=O)NC(=O)N[C@H]1CC[C@@H]2NCSC[C@@H]21:

{"conformer": "1", "shape": "H25-N1-C2-O3 168°; N1-C2-C4-N5 22°; C8-C9-C10-O11 -21°; C9-C10-N12-C13 -178°; C10-N12-C13-O14 -179°; hydrogen bond N12-H···O3 1.70 Å; hydrogen bond N15-H···O11 1.87 Å", "relative_energy_kcal_per_mol": 0.00}
{"conformer": "2", "shape": "H25-N1-C2-O3 -177°; N1-C2-C4-N5 -11°; C8-C9-C10-O11 -57°; C9-C10-N12-C13 13°; C10-N12-C13-O14 -33°", "relative_energy_kcal_per_mol": 2.93}
{"conformer": "3", "shape": "H25-N1-C2-O3 -5°; N1-C2-C4-N5 -22°; C8-C9-C10-O11 21°; C9-C10-N12-C13 179°; C10-N12-C13-O14 178°; hydrogen bond N12-H···O3 1.71 Å; hydrogen bond N15-H···O11 1.87 Å", "relative_energy_kcal_per_mol": 3.79}
{"conformer": "4", "shape": "H25-N1-C2-O3 -179°; N1-C2-C4-N5 -5°; C8-C9-C10-O11 -67°; C9-C10-N12-C13 24°; C10-N12-C13-O14 143°; C18 on C19 equatorial; C16 on C24 axial", "relative_energy_kcal_per_mol": 4.73}
{"conformer": "5", "shape": "H25-N1-C2-O3 -5°; N1-C2-C4-N5 -19°; C8-C9-C10-O11 28°; C9-C10-N12-C13 -179°; C10-N12-C13-O14 -24°; C18 on C19 equatorial; C16 on C24 axial; hydrogen bond N12-H···O3 1.72 Å", "relative_energy_kcal_per_mol": 6.30}

O=C(O)N1C[C@H]1C1CCC1:

{"conformer": "1", "shape": "O1-C2-O3-H11 -1°; O1-C2-N4-C5 -42°; C5-C6-C7-C8 143°", "relative_energy_kcal_per_mol": 0.00}
{"conformer": "2", "shape": "O1-C2-O3-H11 -1°; O1-C2-N4-C5 -44°; C5-C6-C7-C8 -96°", "relative_energy_kcal_per_mol": 0.03}
{"conformer": "3", "shape": "O1-C2-O3-H11 -174°; O1-C2-N4-C5 -20°; C5-C6-C7-C8 -100°", "relative_energy_kcal_per_mol": 2.29}
{"conformer": "4", "shape": "O1-C2-O3-H11 -174°; O1-C2-N4-C5 -21°; C5-C6-C7-C8 142°", "relative_energy_kcal_per_mol": 2.74}
{"conformer": "5", "shape": "O1-C2-O3-H11 -174°; O1-C2-N4-C5 -16°; C5-C6-C7-C8 31°", "relative_energy_kcal_per_mol": 2.98}

CC(=O)N[C@H]1Cc2[nH]cnc21:

{"conformer": "1", "shape": "C1-C2-N4-C5 -178°; C2-N4-C5-C6 74°", "relative_energy_kcal_per_mol": 0.00}
{"conformer": "2", "shape": "C1-C2-N4-C5 178°; C2-N4-C5-C6 80°", "relative_energy_kcal_per_mol": 0.01}
{"conformer": "3", "shape": "C1-C2-N4-C5 9°; C2-N4-C5-C6 86°", "relative_energy_kcal_per_mol": 2.67}